Bond strengths (calculated, gas phase, 298.15 K, some bonds left out, ±0.5 kcal/mol)

CS(=O)(=O)C1COC(C(=O)O)C1

bond: radicals formed, bond dissociation enthalpy (kcal/mol)
C-S: C[S](=O)=O + O=C(O)C1C[CH]CO1, 69.4
C-S: [CH3] + O=C(O)C1CC([S](=O)=O)CO1, 72.2
C-H: CS(=O)(=O)C1CO[C](C(=O)O)C1 + [H], 85.3
C-C: CS(=O)(=O)C1C[CH]OC1 + O=[C]O, 85.3
C-H: CS(=O)(=O)C1[CH]OC(C(=O)O)C1 + [H], 94.0
C-H: CS(=O)(=O)C1[CH]C(C(=O)O)OC1 + [H], 97.2
C-H: CS(=O)(=O)[C]1COC(C(=O)O)C1 + [H], 98.6
C-H: [CH2]S(=O)(=O)C1COC(C(=O)O)C1 + [H], 104.1
C-O: CS(=O)(=O)C1COC([C]=O)C1 + [OH], 108.9
O-H: CS(=O)(=O)C1COC(C([O])=O)C1 + [H], 111.3

NCCc1cccc(O)c1

C-C: [CH2]N + [CH2]c1cccc(O)c1, 71.1
C-N: [NH2] + [CH2]Cc1cccc(O)c1, 86.8
O-H: NCCc1cccc([O])c1 + [H], 87.7
C-H: NC[CH]c1cccc(O)c1 + [H], 89.4
C-H: N[CH]Cc1cccc(O)c1 + [H], 92.0
N-H: [NH]CCc1cccc(O)c1 + [H], 100.5
C-C: [CH2]CN + Oc1c[c]ccc1, 104.0
C-O: NCCc1c[c]ccc1 + [OH], 111.5
C-H: NCCc1c[c]cc(O)c1 + [H], 112.5
C-H: NCCc1[c]c(O)ccc1 + [H], 113.3
C-H: NCCc1[c]ccc(O)c1 + [H], 113.5
C-H: NCCc1cc[c]c(O)c1 + [H], 113.6

CN=C(CCC#N)OC

C-O: CN=C([O])CCC#N + [CH3], 70.9
C-C: [CH2]C(=NC)OC + [CH2]C#N, 75.6
C-N: [CH3] + COC(=[N])CCC#N, 79.4
C-H: [CH2]N=C(CCC#N)OC + [H], 89.8
C-H: CN=C([CH]CC#N)OC + [H], 92.5
C-H: CN=C(C[CH]C#N)OC + [H], 93.2
C-C: CN=[C]OC + [CH2]CC#N, 93.7
C-O: CN=[C]CCC#N + C[O], 94.2
C-H: [CH2]OC(CCC#N)=NC + [H], 99.2
C-C: [CH2]CC(=NC)OC + [C]#N, 120.8

O=C(c1cccs1)C1CO1

C-C: O=[C]c1cccs1 + [CH]1CO1, 86.9
C-H: O=C([C]1CO1)c1cccs1 + [H], 95.9
C-C: O=[C]C1CO1 + [c]1cccs1, 104.1
C-H: O=C(c1cccs1)C1[CH]O1 + [H], 105.3
C-H: O=C(c1[c]ccs1)C1CO1 + [H], 114.7
C-H: O=C(c1c[c]cs1)C1CO1 + [H], 115.8
C-H: O=C(c1cc[c]s1)C1CO1 + [H], 117.4

OCn1cnc(SCc2onnc2OC(F)(F)F)c1

C-S: OCn1cnc([S])c1 + [CH2]c1onnc1OC(F)(F)F, 55.5
C-N: [CH2]O + FC(F)(F)Oc1nnoc1CSC1=C[N]C=N1, 75.9
C-H: OCn1cnc(S[CH]c2onnc2OC(F)(F)F)c1 + [H], 86.2
C-O: [OH] + [CH2]n1cnc(SCc2onnc2OC(F)(F)F)c1, 90.9
C-S: OCn1c[c]nc1 + FC(F)(F)Oc1nnoc1C[S], 96.4
C-H: O[CH]n1cnc(SCc2onnc2OC(F)(F)F)c1 + [H], 96.5
O-H: [O]Cn1cnc(SCc2onnc2OC(F)(F)F)c1 + [H], 106.8
C-O: OCn1cnc(SCc2[c]nno2)c1 + [O]C(F)(F)F, 115.5
C-H: OCn1[c]nc(SCc2onnc2OC(F)(F)F)c1 + [H], 117.1
C-H: OCn1[c]c(SCc2onnc2OC(F)(F)F)nc1 + [H], 121.3
C-F: OCn1cnc(SCc2onnc2O[C](F)F)c1 + [F], 127.1

O=CCOCBr

C-Br: [CH2]OCC=O + [Br], 69.0
C-O: [CH2]C=O + [O]CBr, 76.6
C-C: [CH]=O + [CH2]OCBr, 79.7
C-H: O=C[CH]OCBr + [H], 86.3
C-O: [O]CC=O + [CH2]Br, 86.8
C-H: O=[C]COCBr + [H], 89.1
C-H: O=CCO[CH]Br + [H], 97.3

ClCNCc1ccccc1

C-N: [NH]CCl + [CH2]c1ccccc1, 75.2
C-Cl: [Cl] + [CH2]NCc1ccccc1, 82.4
C-H: ClCN[CH]c1ccccc1 + [H], 83.2
C-N: [CH2]Cl + [NH]Cc1ccccc1, 87.3
C-H: Cl[CH]NCc1ccccc1 + [H], 96.8
C-C: [CH2]NCCl + [c]1ccccc1, 97.4
N-H: ClC[N]Cc1ccccc1 + [H], 100.4
C-H: ClCNCc1c[c]ccc1 + [H], 112.7
C-H: ClCNCc1cc[c]cc1 + [H], 112.8
C-H: ClCNCc1[c]cccc1 + [H], 113.2

CC(=O)Oc1cccc2cc[nH]c12

C-O: C[C]=O + [O]c1cccc2cc[nH]c12, 68.9
N-H: CC(=O)Oc1cccc2c1[N]C=C2 + [H], 93.4
C-C: [CH3] + O=[C]Oc1cccc2cc[nH]c12, 93.6
C-H: [CH2]C(=O)Oc1cccc2cc[nH]c12 + [H], 99.7
C-O: CC([O])=O + [c]1cccc2cc[nH]c12, 101.0
C-H: CC(=O)Oc1c[c]cc2cc[nH]c12 + [H], 113.3
C-H: CC(=O)Oc1cc[c]c2cc[nH]c12 + [H], 113.6
C-H: CC(=O)Oc1[c]ccc2cc[nH]c12 + [H], 114.7
C-H: CC(=O)Oc1cccc2c[c][nH]c12 + [H], 118.7
C-H: CC(=O)Oc1cccc2[c]c[nH]c12 + [H], 119.8